Calculated geometry and vibrations of O=C(N[C@H]1NCC[C@@H]2O[C@H]3CSCC[C@H]3[C@H]12)N1[C@H]2NCN[C@H]21, C14H23N5O2S (isolated molecules, Å, at the energy minimum)

45
C14H23N5O2S
S -0.18 5.79 0.55
C 0.53 2.65 0.32
H 1.21 4.61 2.12
C 0.07 -2.29 0.69
H -1.34 3.15 1.27
H -1.57 4.23 -0.70
H -1.50 -3.63 2.25
H -0.82 -1.06 -0.63
H -0.72 -6.55 0.10
H 0.58 -4.78 1.03
H -2.47 -4.73 -1.29
C -0.57 4.66 -0.81
N 2.02 -0.05 0.21
H -0.21 0.75 -2.32
H -2.85 -6.32 -0.59
H 1.74 -1.07 -1.65
H -0.57 5.27 -1.71
H 2.51 1.88 -1.55
O 0.11 2.73 -2.04
C 2.28 -0.22 -1.22
C 1.89 1.06 -1.94
H 2.07 0.99 -3.01
C -0.27 3.17 1.50
H 2.38 -0.84 0.74
H -3.49 -4.11 0.69
H 1.57 2.54 0.63
N -0.19 -1.08 0.16
N -0.87 -5.65 -0.34
C -1.53 -4.05 1.26
C -2.30 -5.39 -0.45
C 0.04 1.30 -0.21
C 0.47 3.57 -0.93
N -0.78 -3.29 0.15
C 0.62 0.09 0.51
C -0.39 -4.65 0.58
H 0.54 0.22 1.59
H -0.12 2.52 2.36
H -0.41 4.93 2.76
H 1.44 4.03 -1.12
H 3.35 -0.42 -1.35
H -1.05 1.27 -0.14
C 0.42 1.39 -1.69
C 0.14 4.58 1.88
N -2.69 -4.73 0.82
O 0.92 -2.47 1.55

Vibrational wavenumbers, cm⁻¹: 16, 24, 27, 42, 75, 92, 127, 151, 155, 184, 202, 211, 234, 271, 286, 308, 333, 362, 375, 385, 405, 417, 458, 485, 496, 527, 544, 619, 628, 635, 673, 677, 714, 720, 761, 779, 786, 802, 810, 829, 835, 849, 876, 897, 910, 918, 926, 949, 957, 971, 980, 988, 995, 1011, 1034, 1042, 1047, 1071, 1078, 1090, 1113, 1119, 1126, 1133, 1140, 1148, 1162, 1165, 1170, 1179, 1203, 1217, 1222, 1242, 1244, 1250, 1254, 1258, 1271, 1306, 1316, 1318, 1336, 1340, 1349, 1356, 1359, 1362, 1379, 1391, 1402, 1408, 1414, 1425, 1428, 1447, 1468, 1478, 1490, 1497, 1501, 1506, 1514, 1531, 1534, 1725, 2962, 3029, 3030, 3033, 3051, 3052, 3055, 3060, 3063, 3065, 3067, 3080, 3098, 3106, 3111, 3122, 3123, 3216, 3227, 3528, 3540, 3545, 3644
Zero-point energy: 1017 kJ/mol
Entropy at 298.15 K (vibrations below 60 cm^-1 counted as 60): 592.5 J/(mol K)
Rotational constants (GHz): 0.626, 0.108, 0.103